# Computed tautomeric equilibria (gas phase, 298.15 K, ±0.2 to 0.7 kcal/mol)

| tautomer A | tautomer B | ΔH (A to B) (kcal/mol) | ΔG (A to B) (kcal/mol) |
| --- | --- | --- | --- |
| COCOC(O)C(=N)C=O | COCOC(=O)C(N)C=O | -19.0 | -19.4 |
| COCOC(=O)C(N)=CO | COCOC(=O)C(N)C=O | 2.0 | 1.6 |
| COCOC(=O)C(=N)CO | COCOC(=O)C(N)C=O | -3.5 | -3.6 |
| OC(O)=CC1=C(O)OCC1Cc1ccccc1 | O=C(O)CC1C(=O)OCC1Cc1ccccc1 | -42.4 | -43.0 |
| O=C(O)CC1=C(O)OCC1Cc1ccccc1 | O=C(O)CC1C(=O)OCC1Cc1ccccc1 | -23.5 | -22.9 |
| O=C1OCC(Cc2ccccc2)C1C=C(O)O | O=C(O)CC1C(=O)OCC1Cc1ccccc1 | -20.6 | -21.2 |
| CS(=O)CC(=O)C(=O)C=CO | CS(=O)CC(=O)C(=O)CC=O | 2.6 | 1.3 |
| CS(=O)C=C(O)C(=O)C=CO | CS(=O)CC(=O)C(=O)CC=O | 0.1 | -1.3 |
| CS(=O)CC(=O)C(O)=CC=O | CS(=O)CC(=O)C(=O)CC=O | 2.7 | 1.5 |
| CS(=O)C=C(O)C(O)=CC=O | CS(=O)CC(=O)C(=O)CC=O | 4.2 | 2.2 |
| C=CC(C)=O | C=CC(=C)O | 9.8 | 10.4 |
| CNC(O)=CN[N+](=O)[O-] | CNC(=O)CN[N+](=O)[O-] | -20.8 | -22.2 |
| CN=C(O)CN[N+](=O)[O-] | CNC(=O)CN[N+](=O)[O-] | -14.0 | -14.5 |
| C=C(O)NCOP(=O)(O)O | CC(=O)NCOP(=O)(O)O | -28.7 | -28.5 |
| CC(O)=NCOP(=O)(O)O | CC(=O)NCOP(=O)(O)O | -14.4 | -14.6 |